# Calculated isomers (isolated molecules, 298.15 K)

## C13H14ClF3N2O2 (±1.3 kJ/mol)

isomer	relative enthalpy (kJ/mol)
C[C@]1(C(F)(F)F)OC[C@@H](Cl)C[C@H]1C(=O)Nc1cccnc1	12
C[C@]1(C(F)(F)F)OC[C@H](Cl)C[C@H]1C(=O)Nc1cccnc1	10
C[C@]1(C(F)(F)F)OC[C@@H](Cl)C[C@@H]1C(=O)Nc1cccnc1	1
C[C@]1(C(F)(F)F)OC[C@H](Cl)C[C@@H]1C(=O)Nc1cccnc1	0

## C15H16ClN3O2 (±4 kJ/mol)

isomer	relative enthalpy (kJ/mol)
Clc1coc(OC[C@H]2c3ncnnc3[C@H]3CCCC[C@@H]23)c1	30
Clc1noc(/N=C/[C@H]2CCC[C@@H](Oc3ccccc3)C2)n1	0

## C8H16N2 (±0.8 kJ/mol)

isomer	relative enthalpy (kJ/mol)
C[C@H]1CN[C@@H]2NCCC[C@H]21	6
C[C@H]1CN[C@H]2NCCC[C@@H]21	1
C[C@H]1CN[C@H]2NCCC[C@H]21	1
C[C@H]1CN[C@@H]2NCCC[C@@H]21	0